Computed conformers (isolated molecules, atoms numbered as in the SMILES, hydrogens last, ±0.1 kcal/mol):

CC#C[C@H](CC#N)OC(C)=O:

| conformer | shape | ΔE (kcal/mol) |
| --- | --- | --- |
| 1 | C3-C4-C5-C6 -62°; C3-C4-O8-C9 -159°; C4-O8-C9-C10 180° | 0.00 |
| 2 | C3-C4-C5-C6 178°; C3-C4-O8-C9 -86°; C4-O8-C9-C10 -180° | 0.08 |
| 3 | C3-C4-C5-C6 61°; C3-C4-O8-C9 -156°; C4-O8-C9-C10 178° | 0.28 |
| 4 | C3-C4-C5-C6 62°; C3-C4-O8-C9 -156°; C4-O8-C9-C10 178° | 0.31 |
| 5 | C3-C4-C5-C6 -59°; C3-C4-O8-C9 -80°; C4-O8-C9-C10 176° | 0.70 |

C#CNC(=S)Nc1ccco1:

| conformer | shape | ΔE (kcal/mol) |
| --- | --- | --- |
| 1 | C2-N3-C4-S5 180°; N3-C4-N6-C7 180°; C4-N6-C7-C8 0° | 0.00 |
| 2 | C2-N3-C4-S5 -162°; N3-C4-N6-C7 20°; C4-N6-C7-C8 64° | 3.89 |
| 3 | C2-N3-C4-S5 0°; N3-C4-N6-C7 0°; C4-N6-C7-C8 -180° | 4.33 |
| 4 | C2-N3-C4-S5 -180°; N3-C4-N6-C7 180°; C4-N6-C7-C8 179° | 5.70 |
| 5 | C2-N3-C4-S5 0°; N3-C4-N6-C7 -180°; C4-N6-C7-C8 0° | 6.24 |

17
C#CNC(=S)Nc1ccco1 conformer 1, 0.00 kcal/mol
C -3.4882 -0.7840 1.2765
C -3.0805 -0.0133 0.4435
N -2.5516 0.8189 -0.4686
C -1.1991 0.9162 -0.7568
S -0.6797 1.9784 -1.9049
N -0.4438 0.0808 -0.0170
C 0.9330 -0.0716 -0.0560
C 1.9681 0.4714 -0.7438
C 3.1361 -0.1958 -0.2393
C 2.7163 -1.0734 0.6975
O 1.3541 -1.0112 0.8256
H -3.8721 -1.4541 2.0040
H -3.1411 1.4319 -1.0055
H -0.9171 -0.5136 0.6505
H 1.9023 1.2316 -1.4958
H 4.1533 -0.0320 -0.5458
H 3.2101 -1.7803 1.3359

17
C#CNC(=S)Nc1ccco1 conformer 2, 3.89 kcal/mol
C -1.9066 0.6978 -1.2592
C -1.1643 -0.2345 -1.4303
N -0.3981 -1.3196 -1.6803
C 0.9313 -1.4913 -1.3846
S 1.8094 -2.6721 -2.1355
N 1.4833 -0.6579 -0.4624
C 0.7911 0.0861 0.4902
C 0.0259 -0.2730 1.5503
C -0.4502 0.9485 2.1169
C 0.0812 1.9440 1.3637
O 0.8489 1.4381 0.3658
H -2.5449 1.5285 -1.0928
H -0.7308 -1.9794 -2.3653
H 2.4686 -0.8198 -0.3299
H -0.1814 -1.2801 1.8650
H -1.0943 1.0692 2.9692
H 0.0311 3.0153 1.4191

17
C#CNC(=S)Nc1ccco1 conformer 3, 4.33 kcal/mol
C -1.9449 -2.8475 2.5377
C -1.2848 -2.1005 1.8655
N -0.6103 -1.2288 1.0871
C 0.7530 -1.2247 0.9933
S 1.7371 -2.2651 1.8069
N 1.2882 -0.2776 0.1587
C 0.7212 0.6995 -0.6381
C 1.3068 1.6109 -1.4568
C 0.2261 2.3633 -2.0250
C -0.9164 1.8589 -1.5151
O -0.6256 0.8243 -0.6512
H -2.5039 -3.5187 3.1389
H -1.1411 -0.5561 0.5565
H 2.2931 -0.3246 0.1328
H 2.3601 1.7310 -1.6320
H 0.3005 3.1757 -2.7248
H -1.9590 2.0802 -1.6344

17
C#CNC(=S)Nc1ccco1 conformer 4, 5.70 kcal/mol
C -3.1645 -0.4391 1.9448
C -2.3830 0.4787 1.8963
N -1.4692 1.4558 1.7896
C -0.3345 1.4055 0.9864
S 0.6960 2.6867 0.9727
N -0.2529 0.2408 0.3018
C 0.7026 -0.2118 -0.5967
C 0.7449 -1.4024 -1.2527
C 1.9330 -1.3462 -2.0505
C 2.4977 -0.1414 -1.8098
O 1.7454 0.5687 -0.9125
H -3.8704 -1.2286 2.0070
H -1.5658 2.3077 2.3159
H -1.0009 -0.4201 0.4595
H 0.0321 -2.2038 -1.1781
H 2.3086 -2.1059 -2.7118
H 3.3808 0.3553 -2.1621

C(=N/[C@]12CCCC[C@H]1NCCC2)/c1ccncc1:

| conformer | shape | ΔE (kcal/mol) |
| --- | --- | --- |
| 1 | C1-N2-C3-C4 -83°; N2-C1-C13-C14 -107°; N2 on C3 equatorial; C12 on C3 axial; N9 on C8 equatorial; N2 on C3 axial; C4 on C3 equatorial; C7 on C8 axial | 0.00 |
| 2 | C1-N2-C3-C4 -72°; N2-C1-C13-C14 -98°; N2 on C3 equatorial; C12 on C3 axial; N9 on C8 equatorial; N2 on C3 axial; C4 on C3 equatorial; C7 on C8 axial | 0.05 |
| 3 | C1-N2-C3-C4 91°; N2-C1-C13-C14 -85°; N2 on C3 equatorial; C12 on C3 axial; N9 on C8 equatorial; N2 on C3 axial; C4 on C3 equatorial; C7 on C8 axial | 0.76 |
| 4 | C1-N2-C3-C4 89°; N2-C1-C13-C14 109°; N2 on C3 equatorial; C12 on C3 axial; N9 on C8 equatorial; N2 on C3 axial; C4 on C3 equatorial; C7 on C8 axial | 1.58 |
| 5 | C1-N2-C3-C4 60°; N2-C1-C13-C14 88°; N2 on C3 equatorial; C12 on C3 axial; N9 on C8 equatorial; N2 on C3 axial; C4 on C3 equatorial; C7 on C8 axial | 2.00 |

C(=N/[C@]12CCCC[C@@H]1NCCC2)/c1ccncc1:

| conformer | shape | ΔE (kcal/mol) |
| --- | --- | --- |
| 1 | C1-N2-C3-C4 -87°; N2-C1-C13-C14 77°; N2 on C3 axial; C12 on C3 equatorial; N9 on C8 equatorial; N2 on C3 axial; C4 on C3 equatorial; C7 on C8 equatorial | 0.00 |
| 2 | C1-N2-C3-C4 -42°; N2-C1-C13-C14 -63° | 4.45 |
| 3 | C1-N2-C3-C4 -40°; N2-C1-C13-C14 -65° | 4.48 |

C(=N\[C@]12CCCC[C@@H]1NCCC2)/c1ccncc1:

| conformer | shape | ΔE (kcal/mol) |
| --- | --- | --- |
| 1 | C1-N2-C3-C4 -55°; N2-C1-C13-C14 178°; N2 on C3 axial; C12 on C3 equatorial; N9 on C8 equatorial; N2 on C3 axial; C4 on C3 equatorial; C7 on C8 equatorial | 0.00 |
| 2 | C1-N2-C3-C4 124°; N2-C1-C13-C14 1°; N2 on C3 axial; C12 on C3 equatorial; N9 on C8 equatorial; N2 on C3 axial; C4 on C3 equatorial; C7 on C8 equatorial | 4.67 |
| 3 | C1-N2-C3-C4 -58°; N2-C1-C13-C14 -2° | 6.26 |

C=C[C@H](OC/C=C/CN)Oc1ccccc1:

| conformer | shape | ΔE (kcal/mol) |
| --- | --- | --- |
| 1 | C1-C2-C3-O4 -118°; C2-C3-O4-C5 180°; C3-O4-C5-C6 -59°; O4-C5-C6-C7 114°; C6-C7-C8-N9 -119° | 0.00 |
| 2 | C1-C2-C3-O4 -16°; C2-C3-O4-C5 -73°; C3-O4-C5-C6 157°; O4-C5-C6-C7 -3°; C6-C7-C8-N9 7° | 0.12 |
| 3 | C1-C2-C3-O4 -120°; C2-C3-O4-C5 161°; C3-O4-C5-C6 65°; O4-C5-C6-C7 -127°; C6-C7-C8-N9 2° | 0.55 |
| 4 | C1-C2-C3-O4 -19°; C2-C3-O4-C5 170°; C3-O4-C5-C6 177°; O4-C5-C6-C7 123°; C6-C7-C8-N9 -119° | 0.65 |
| 5 | C1-C2-C3-O4 -114°; C2-C3-O4-C5 167°; C3-O4-C5-C6 -78°; O4-C5-C6-C7 -9°; C6-C7-C8-N9 -118° | 0.98 |